**Bond dissociation enthalpy by substituent, calculated (isolated molecules, 298.15 K, machine-learned potential, ±2 kJ/mol)**

substituent: molecule; product; bond dissociation enthalpy (kJ/mol)
tert-butyl: CC(C)(C)c1csc(F)n1; CC(C)(C)c1[c]sc(F)n1 + [H]; 494.5
H: Fc1nccs1; Fc1nc[c]s1 + [H]; 497.2
cyano: N#Cc1csc(F)n1; N#Cc1[c]sc(F)n1 + [H]; 502.9
methoxycarbonyl: COC(=O)c1csc(F)n1; COC(=O)c1[c]sc(F)n1 + [H]; 503.0
hydroxy: Oc1csc(F)n1; Oc1[c]sc(F)n1 + [H]; 505.6
chloro: Fc1nc(Cl)cs1; Fc1nc(Cl)[c]s1 + [H]; 503.5
acetoxy: CC(=O)Oc1csc(F)n1; CC(=O)Oc1[c]sc(F)n1 + [H]; 497.1
methylsulfonyl: CS(=O)(=O)c1csc(F)n1; CS(=O)(=O)c1[c]sc(F)n1 + [H]; 507.4